Conformers, calculated (gas phase, atoms numbered as in the SMILES, hydrogens last, ±0.1 kcal/mol):

Nc1c[nH]c2cc(Cc3ccccc3)ccc12:

| conformer | shape | relative energy (kcal/mol) |
| --- | --- | --- |
| 1 | H18-N1-C2-C3 137°; C6-C7-C8-C9 10°; C7-C8-C9-C10 -94° | 0.00 |
| 2 | H18-N1-C2-C3 139°; C6-C7-C8-C9 -116°; C7-C8-C9-C10 -119° | 0.11 |
| 3 | H18-N1-C2-C3 139°; C6-C7-C8-C9 -108°; C7-C8-C9-C10 29° | 0.13 |
| 4 | H18-N1-C2-C3 137°; C6-C7-C8-C9 -55°; C7-C8-C9-C10 -50° | 0.27 |
| 5 | H18-N1-C2-C3 -138°; C6-C7-C8-C9 57°; C7-C8-C9-C10 -119° | 0.29 |

Nc1c[nH]c2cc(S)ccc12:

| conformer | shape | relative energy (kcal/mol) |
| --- | --- | --- |
| 1 | H12-N1-C2-C3 -136°; C6-C7-S8-H17 -142° | 0.00 |
| 2 | H12-N1-C2-C3 -14°; C6-C7-S8-H17 -49° | 0.36 |

Nc1ccc2c(C=O)c[nH]c2c1:

| conformer | shape | relative energy (kcal/mol) |
| --- | --- | --- |
| 1 | H13-N1-C2-C3 -156°; C5-C6-C7-O8 0° | 0.00 |
| 2 | H13-N1-C2-C3 28°; C5-C6-C7-O8 -179° | 1.75 |

O=C(O)c1c[nH]c2cc(-c3ccccc3)ccc12:

| conformer | shape | relative energy (kcal/mol) |
| --- | --- | --- |
| 1 | O1-C2-O3-H19 0°; O1-C2-C4-C5 179°; C8-C9-C10-C11 -140° | 0.00 |
| 2 | O1-C2-O3-H19 0°; O1-C2-C4-C5 1°; C8-C9-C10-C11 -141° | 0.40 |
| 3 | O1-C2-O3-H19 172°; O1-C2-C4-C5 -17°; C8-C9-C10-C11 -40° | 6.19 |
| 4 | O1-C2-O3-H19 -175°; O1-C2-C4-C5 -172°; C8-C9-C10-C11 -40° | 6.59 |

O=C(O)c1c[nH]c2cc(C3CC3)ccc12:

| conformer | shape | relative energy (kcal/mol) |
| --- | --- | --- |
| 1 | O1-C2-O3-H16 0°; O1-C2-C4-C5 180°; C8-C9-C10-C11 144° | 0.00 |
| 2 | O1-C2-O3-H16 0°; O1-C2-C4-C5 0°; C8-C9-C10-C11 35° | 0.67 |
| 3 | O1-C2-O3-H16 0°; O1-C2-C4-C5 -180°; C8-C9-C10-C11 -54° | 0.84 |
| 4 | O1-C2-O3-H16 0°; O1-C2-C4-C5 0°; C8-C9-C10-C11 -125° | 1.24 |
| 5 | O1-C2-O3-H16 -172°; O1-C2-C4-C5 18°; C8-C9-C10-C11 147° | 6.06 |

O=C(O)c1c[nH]c2cc(F)ccc12:

| conformer | shape | relative energy (kcal/mol) |
| --- | --- | --- |
| 1 | O1-C2-O3-H14 0°; O1-C2-C4-C5 179° | 0.00 |
| 2 | O1-C2-O3-H14 0°; O1-C2-C4-C5 1° | 0.51 |
| 3 | O1-C2-O3-H14 173°; O1-C2-C4-C5 170° | 6.63 |
| 4 | O1-C2-O3-H14 -170°; O1-C2-C4-C5 20° | 6.74 |